**Enthalpies of isomers of C5H11N3O2, computed (isolated molecules, 298.15 K, ±0.8 kJ/mol)**

isomer,ΔH relative to the lowest isomer listed (kJ/mol)
CC(=O)NC/C(CN)=N\O,0
CC(=O)NC/C(CN)=N/O,5